**Computed bonds broken and formed (isolated molecules, 298.15 K, bond dissociation enthalpies in kJ/mol, ±3 kJ/mol)**

CN(C)CC(=O)c1cccc([N+](=O)[O-])c1 + chlorine, ClCl -> CN(C)CC(=O)Cl + O=[N+]([O-])c1cccc(Cl)c1: ΔH -105.0 kJ/mol
  broken: C-C in CN(C)CC(=O)c1cccc([N+](=O)[O-])c1 404.5, Cl-Cl in chlorine, ClCl 242.0
  formed: C-Cl in CN(C)CC(=O)Cl 348.9, C-Cl in O=[N+]([O-])c1cccc(Cl)c1 402.6